# Enthalpies of isomers of C10H17NO (computed, gas phase, 298.15 K, from a machine-learned potential, ±0.01 eV)

isomer: ΔH relative to the lowest isomer listed (eV)
NC(=O)[C@H]1CC[C@H](C2CCC2)C1: 0.000
NC(=O)[C@H]1CC[C@@H](C2CCC2)C1: 0.006